Proton affinities (computed, gas phase, 298.15 K, ±0.02 eV):

**CCc1cccc(OC(C)=O)c1**

ion formed: atom | proton affinity (eV)
CCc1cccc(OC(C)=[OH+])c1: O | 8.776
CCc1cccc([OH+]C(C)=O)c1: O | 7.955

**CCc1cccc(OC)c1**

CCc1cccc([OH+]C)c1: O | 8.230